# Bond dissociation enthalpies, computed (gas phase, 298.15 K, ±0.5 kcal/mol)

## CC(C)CC=CC(N)=O

bond  radicals formed            bond dissociation enthalpy (kcal/mol)
C-C   [CH3] + C[CH]CC=CC(N)=O    87.2
C-C   C[CH]C + [CH2]C=CC(N)=O    70.2
C-C   [CH2]C(C)C + [CH]=CC(N)=O  100.2
C-C   [CH]=CCC(C)C + N[C]=O      98.3
C-N   CC(C)CC=C[C]=O + [NH2]     95.7
C-H   [CH2]C(C)CC=CC(N)=O + [H]  99.9
C-H   C[C](C)CC=CC(N)=O + [H]    95.4
C-H   CC(C)[CH]C=CC(N)=O + [H]   82.3
C-H   CC(C)C[C]=CC(N)=O + [H]    106.2
C-H   CC(C)CC=[C]C(N)=O + [H]    108.5
N-H   CC(C)CC=CC([NH])=O + [H]   109.3

## C=C(C)C(=N)CC(N)=O

bond  radicals formed               bond dissociation enthalpy (kcal/mol)
C-C   C=[C]C(=N)CC(N)=O + [CH3]     95.8
C-C   C=[C]C + N=[C]CC(N)=O         98.7
C-C   C=C(C)[C]=N + [CH2]C(N)=O     85.8
C-C   [CH2]C(=N)C(=C)C + N[C]=O     80.4
C-N   C=C(C)C(=N)C[C]=O + [NH2]     101.1
C-H   [CH]=C(C)C(=N)CC(N)=O + [H]   111.5
C-H   [CH2]C(=C)C(=N)CC(N)=O + [H]  89.8
N-H   C=C(C)C(=[N])CC(N)=O + [H]    91.4
C-H   C=C(C)C(=N)[CH]C(N)=O + [H]   89.5
N-H   C=C(C)C(=N)CC([NH])=O + [H]   114.4

## C#CCNC(=O)C(CCl)Cc1ccccc1

bond  radicals formed                      bond dissociation enthalpy (kcal/mol)
C-C   [C]#C + [CH2]NC(=O)C(CCl)Cc1ccccc1   116.4
C-N   C#C[CH2] + [NH]C(=O)C(CCl)Cc1ccccc1  84.5
C-N   C#CC[NH] + O=[C]C(CCl)Cc1ccccc1      98.5
C-C   C#CCN[C]=O + ClC[CH]Cc1ccccc1        87.2
C-C   C#CCNC(=O)[CH]Cc1ccccc1 + [CH2]Cl    84.6
C-Cl  C#CCNC(=O)C([CH2])Cc1ccccc1 + [Cl]   85.1
C-C   C#CCNC(=O)[CH]CCl + [CH2]c1ccccc1    74.3
C-C   C#CCNC(=O)C([CH2])CCl + [c]1ccccc1   105.5
C-H   [C]#CCNC(=O)C(CCl)Cc1ccccc1 + [H]    133.7
C-H   C#C[CH]NC(=O)C(CCl)Cc1ccccc1 + [H]   82.6
N-H   C#CC[N]C(=O)C(CCl)Cc1ccccc1 + [H]    108.6
C-H   C#CCNC(=O)[C](CCl)Cc1ccccc1 + [H]    92.9
C-H   C#CCNC(=O)C([CH]Cl)Cc1ccccc1 + [H]   97.8
C-H   C#CCNC(=O)C([CH]c1ccccc1)CCl + [H]   89.4
C-H   C#CCNC(=O)C(CCl)Cc1[c]cccc1 + [H]    112.6
C-H   C#CCNC(=O)C(CCl)Cc1c[c]ccc1 + [H]    112.6
C-H   C#CCNC(=O)C(CCl)Cc1cc[c]cc1 + [H]    113.1